Enthalpies of isomers of C17H24S, calculated (isolated molecules, 298.15 K, machine-learned potential, ±1.2 kJ/mol)

{"isomer": "C=C[C@H]1CSC[C@H]1C#C[C@@]12CCCC[C@H]1CCC2", "enthalpy_above_the_lowest_of_these_kj_per_mol": 0.0}
{"isomer": "C=C[C@H]1CSC[C@@H]1C#C[C@]12CCCC[C@@H]1CCC2", "enthalpy_above_the_lowest_of_these_kj_per_mol": 1.4}
{"isomer": "C=C[C@H]1CSC[C@H]1C#C[C@]12CCCC[C@@H]1CCC2", "enthalpy_above_the_lowest_of_these_kj_per_mol": 1.9}
{"isomer": "C=C[C@H]1CSC[C@@H]1C#C[C@]12CCCC[C@H]1CCC2", "enthalpy_above_the_lowest_of_these_kj_per_mol": 4.1}